Distorted molecules: computed positions (Å) and forces (eV/Å, ±0.009); atoms in the order of the SMILES, hydrogens last

**CC(=O)O[C@@H]1COC(=O)C1**

Energy above the relaxed shape: 0.464 eV

atom x y z Fx Fy Fz
C1 -0.685 2.875 0.300 -1.011 -0.711 0.246
C2 -0.446 1.500 0.858 0.449 -0.903 1.443
O3 -0.242 1.235 2.047 -0.427 0.405 -2.359
O4 -0.473 0.538 -0.124 -0.035 0.737 1.166
C5 -0.279 -0.824 0.355 2.158 1.689 -2.495
C6 1.208 -1.068 0.574 0.422 1.088 0.964
O7 1.731 -1.354 -0.706 1.939 -0.226 0.532
C8 0.813 -1.786 -1.520 -0.998 -0.658 -3.949
O9 1.018 -2.155 -2.681 -0.206 0.649 2.615
C10 -0.516 -1.652 -0.852 -2.457 -1.475 -0.491
H11 -0.670 3.587 1.099 0.035 0.286 0.355
H12 0.035 3.122 -0.437 0.778 0.128 -0.643
H13 -1.662 2.898 -0.197 0.184 -0.045 0.152
H14 -0.833 -0.978 1.189 -1.780 -0.552 2.329
H15 1.751 -0.170 0.908 -0.437 -0.358 0.084
H16 1.401 -1.866 1.300 -0.052 -0.078 -0.389
H17 -0.830 -2.659 -0.511 0.199 0.285 -0.285
H18 -1.353 -1.298 -1.527 1.239 -0.261 0.722

**N[C@@H](Br)CCCCO**

Energy above the relaxed shape: 0.810 eV

atom x y z Fx Fy Fz
N1 -0.704 -2.751 -0.151 0.928 1.596 0.033
C2 0.334 -2.272 0.674 0.510 1.133 -1.127
Br3 1.885 -3.544 0.866 0.186 -0.203 -0.135
C4 0.900 -0.946 0.150 -0.224 1.901 3.866
C5 -0.107 0.276 0.241 -1.821 -2.935 -0.539
C6 0.429 1.601 -0.208 1.790 -0.855 -0.205
C7 -0.588 2.691 -0.218 1.596 -0.499 -1.086
O8 -1.509 2.274 -1.190 -3.118 3.645 -0.399
H9 -1.071 -3.582 0.204 -0.695 -1.516 0.136
H10 -0.390 -2.805 -1.110 -0.240 -0.327 0.070
H11 0.075 -2.191 1.697 -0.649 0.037 0.768
H12 1.241 -1.038 -0.804 0.903 -0.431 -2.862
H13 1.783 -0.637 0.776 -0.634 -0.620 -0.520
H14 -0.962 -0.085 -0.449 0.928 0.991 1.288
H15 -0.484 0.308 1.294 0.101 0.100 -0.789
H16 0.829 1.447 -1.235 -0.063 0.404 0.591
H17 1.264 1.836 0.473 -0.092 0.257 -0.379
H18 -0.994 2.733 0.750 -0.893 0.453 1.297
H19 -0.094 3.635 -0.496 -0.295 -0.104 0.175
H20 -2.154 3.107 -1.248 1.782 -3.028 -0.184

**C=C[C@@H](OC/C=C/CC(C)=O)C(N)=O**

Energy above the relaxed shape: 0.601 eV

atom x y z Fx Fy Fz
C1 2.437 0.955 -3.352 -0.220 -0.030 0.157
C2 2.472 0.482 -2.109 -0.125 0.493 1.209
C3 1.345 0.604 -1.050 -2.284 -5.508 -7.934
O4 0.169 1.052 -1.795 0.897 0.330 1.364
C5 -0.657 1.821 -0.916 -0.210 0.130 -0.159
C6 -1.260 1.000 0.179 -0.021 -0.003 -0.028
C7 -0.934 1.160 1.462 0.002 -0.008 0.008
C8 -1.485 0.353 2.611 0.012 -0.012 -0.006
C9 -1.898 -1.036 2.160 -0.007 -0.011 0.001
C10 -0.873 -2.124 2.313 0.008 -0.002 -0.009
O11 -2.992 -1.233 1.676 0.011 0.007 0.004
C12 1.094 -0.882 -0.606 0.386 1.059 0.756
N13 0.120 -1.579 -1.223 0.151 0.365 -0.149
O14 1.796 -1.324 0.287 0.047 -0.333 0.040
H15 1.546 1.420 -3.746 0.015 0.072 0.016
H16 3.305 0.883 -3.990 -0.020 -0.131 -0.026
H17 3.362 0.011 -1.712 0.100 -0.033 -0.077
H18 1.583 1.141 -0.288 1.336 3.479 4.780
H19 -1.426 2.243 -1.558 -0.061 0.047 0.029
H20 -0.066 2.639 -0.491 -0.061 0.033 -0.005
H21 -1.972 0.237 -0.112 0.009 0.006 0.012
H22 -0.221 1.936 1.725 -0.003 0.009 0.004
H23 -2.358 0.853 3.031 -0.017 0.008 0.002
H24 -0.726 0.281 3.389 0.003 -0.002 0.011
H25 -0.675 -2.284 3.374 -0.003 0.004 0.004
H26 -1.240 -3.046 1.871 0.001 0.009 0.005
H27 0.072 -1.828 1.852 -0.008 -0.005 0.002
H28 -0.057 -2.527 -0.948 0.078 -0.009 0.006
H29 -0.432 -1.137 -1.933 -0.018 0.037 -0.017

**NC(=O)CON=O**

Energy above the relaxed shape: 0.342 eV

atom x y z Fx Fy Fz
N1 -0.343 1.579 0.056 0.090 0.002 -0.032
C2 0.787 0.890 -0.218 -0.408 0.036 0.048
O3 1.889 1.388 -0.318 0.002 -0.140 -0.005
C4 0.622 -0.610 -0.383 -1.585 -0.259 -0.277
O5 -0.869 -1.082 -0.270 4.205 1.381 -0.468
N6 -0.904 -1.798 0.934 -0.831 0.205 -0.668
O7 -2.016 -2.124 1.063 -0.845 -1.004 1.364
H8 -0.283 2.579 0.114 -0.008 -0.002 0.001
H9 -1.237 1.128 0.019 -0.016 -0.028 0.012
H10 0.996 -0.889 -1.366 -0.275 -0.078 0.010
H11 1.223 -1.104 0.378 -0.329 -0.113 0.016